**Electron affinities of radicals (computed, gas phase, 298.15 K, machine-learned potential, ±2 kJ/mol)**

radical: anion, electron affinity (kJ/mol)
C=Cc1cccc([N]NP(C)C)c1: C=Cc1cccc([N-]NP(C)C)c1, 144.7
C=Cc1cccc(N[N]P(C)C)c1: C=Cc1cccc(N[N-]P(C)C)c1, 131.0
[CH2]C(=O)Oc1cc(C=C)on1: C=Cc1cc(OC([CH2-])=O)no1, 237.5
[NH]C(=O)N1CC(c2ccccc2)CC1=O: [NH-]C(=O)N1CC(c2ccccc2)CC1=O, 297.6
NC(=O)N1CC(c2ccccc2)[CH]C1=O: NC(=O)N1CC(c2ccccc2)[CH-]C1=O, 226.0